Molecules relaxed and distorted, calculated positions (Å). Atoms in the order of the SMILES, hydrogens last

**OB(O)/C(=C\Oc1ccccc1)C1CC1**

5.948 eV higher:
28
positions
O -1.281 3.076 -1.618
B -0.675 1.903 -1.504
O 0.319 1.423 -2.319
C -1.152 1.011 -0.196
C -0.574 -0.037 0.084
O 0.431 -0.712 -0.823
C 1.334 -1.608 -0.085
C 1.754 -1.525 0.971
C 2.789 -2.214 1.606
C 3.332 -3.199 0.717
C 2.823 -3.346 -0.563
C 1.906 -2.589 -1.117
C -2.215 1.417 0.890
C -2.566 2.925 1.174
C -3.438 2.081 0.206
H -0.951 3.506 -2.528
H 0.778 0.671 -2.129
H -0.819 -0.834 0.925
H 1.434 -0.500 1.669
H 3.100 -2.172 2.579
H 4.094 -3.899 1.109
H 3.273 -4.132 -1.048
H 1.607 -2.718 -2.110
H -2.423 0.594 1.516
H -1.826 3.518 0.697
H -2.787 3.138 2.231
H -3.500 2.402 -0.751
H -4.555 1.949 0.635

Relaxed:
28
positions
O -1.305 3.072 -1.675
B -0.704 1.865 -1.462
O 0.266 1.481 -2.336
C -1.148 0.993 -0.230
C -0.564 -0.187 0.024
O 0.378 -0.747 -0.813
C 1.331 -1.557 -0.234
C 1.780 -1.367 1.066
C 2.769 -2.211 1.567
C 3.307 -3.218 0.776
C 2.853 -3.384 -0.530
C 1.861 -2.559 -1.040
C -2.225 1.394 0.716
C -2.455 2.827 1.125
C -3.465 2.127 0.266
H -0.938 3.496 -2.455
H 0.615 0.614 -2.108
H -0.826 -0.816 0.868
H 1.381 -0.565 1.669
H 3.123 -2.067 2.577
H 4.077 -3.865 1.171
H 3.268 -4.164 -1.153
H 1.490 -2.677 -2.047
H -2.398 0.671 1.504
H -1.853 3.584 0.648
H -2.700 3.007 2.161
H -3.514 2.428 -0.768
H -4.401 1.826 0.711

**C/N=C(\CC(=O)O)C(C)(C)C**

1.449 eV higher:
26
positions
C 2.746 -0.082 -0.853
N 1.424 -0.766 -0.585
C 0.487 -0.132 0.020
C 0.621 1.233 0.448
C 0.391 2.207 -0.706
O 0.202 1.954 -1.894
O 0.306 3.489 -0.315
C -0.739 -0.877 0.273
C -1.059 -0.989 1.812
C -0.746 -2.327 -0.309
C -1.961 -0.090 -0.292
H 3.085 0.308 -0.017
H 2.559 0.720 -1.573
H 3.367 -0.761 -1.303
H 1.608 1.499 0.826
H -0.129 1.536 1.163
H 0.152 4.038 -1.132
H -1.860 -1.526 2.061
H -0.169 -1.588 2.316
H -1.007 -0.050 2.339
H -1.752 -2.757 0.041
H -0.780 -2.229 -1.377
H 0.090 -2.901 0.051
H -2.045 0.831 0.148
H -2.870 -0.699 -0.085
H -1.857 0.019 -1.293

Relaxed:
26
positions
C 2.685 -0.107 -0.875
N 1.452 -0.807 -0.551
C 0.507 -0.173 0.015
C 0.592 1.289 0.400
C 0.328 2.219 -0.758
O 0.181 1.906 -1.908
O 0.280 3.501 -0.338
C -0.791 -0.897 0.339
C -0.945 -1.001 1.861
C -0.783 -2.302 -0.254
C -1.973 -0.114 -0.243
H 3.163 0.317 0.013
H 2.503 0.698 -1.590
H 3.378 -0.811 -1.325
H 1.586 1.533 0.781
H -0.110 1.545 1.191
H 0.115 4.037 -1.125
H -1.866 -1.532 2.100
H -0.111 -1.551 2.295
H -0.998 -0.023 2.339
H -1.723 -2.801 -0.011
H -0.673 -2.265 -1.336
H 0.043 -2.889 0.141
H -2.065 0.880 0.196
H -2.901 -0.649 -0.035
H -1.872 -0.003 -1.322